Conformers, calculated (gas phase, atoms numbered as in the SMILES, hydrogens last, from a machine-learned potential, ±0.4 kJ/mol)

**O=S(=O)(Nc1nnno1)[C@]1(/C=N\O)C[C@H]1S**

| conformer | shape | energy above the lowest (kJ/mol) |
| --- | --- | --- |
| 1 | O1-S2-N4-C5 -49°; S2-N4-C5-N6 -170°; O1-S2-C10-C11 176°; S2-C10-C11-N12 -93°; C11-N12-O13-H19 179° | 0.00 |
| 2 | O1-S2-N4-C5 50°; S2-N4-C5-N6 171°; O1-S2-C10-C11 -177°; S2-C10-C11-N12 89°; C11-N12-O13-H19 177° | 0.95 |
| 3 | O1-S2-N4-C5 -51°; S2-N4-C5-N6 -169°; O1-S2-C10-C11 177°; S2-C10-C11-N12 -93°; C11-N12-O13-H19 178° | 1.38 |
| 4 | O1-S2-N4-C5 172°; S2-N4-C5-N6 167°; O1-S2-C10-C11 -178°; S2-C10-C11-N12 -93°; C11-N12-O13-H19 180° | 3.39 |
| 5 | O1-S2-N4-C5 -52°; S2-N4-C5-N6 157°; O1-S2-C10-C11 -38°; S2-C10-C11-N12 -90°; C11-N12-O13-H19 179°; hydrogen bond N4-H···O13 1.89 Å | 11.18 |

**O=S(=O)(Nc1nnns1)[C@H]1SCC[C@H]1[C@H](O)[C@H]1C[C@H]2CSN[C@@]21Cl**

| conformer | shape | energy above the lowest (kJ/mol) |
| --- | --- | --- |
| 1 | O1-S2-N4-C5 -33°; S2-N4-C5-N6 -146°; O1-S2-C10-S11 45°; C13-C14-C15-O16 53°; C14-C15-O16-H33 107°; hydrogen bond N4-H···O16 2.07 Å; hydrogen bond O16-H···O3 2.08 Å | 0.00 |
| 2 | O1-S2-N4-C5 -41°; S2-N4-C5-N6 -155°; O1-S2-C10-S11 171°; C13-C14-C15-O16 45°; C14-C15-O16-H33 89°; hydrogen bond O16-H···O1 2.06 Å | 8.76 |
| 3 | O1-S2-N4-C5 -40°; S2-N4-C5-N6 -155°; O1-S2-C10-S11 161°; C13-C14-C15-O16 175°; C14-C15-O16-H33 -79°; hydrogen bond O16-H···O1 2.10 Å | 16.50 |
| 4 | O1-S2-N4-C5 164°; S2-N4-C5-N6 50°; O1-S2-C10-S11 -82°; C13-C14-C15-O16 -53°; C14-C15-O16-H33 179° | 27.76 |

**O=S(=O)(Nc1nnns1)[C@H]1SCC[C@H]1[C@@H](O)[C@H]1C[C@@H]2CSN[C@@]21Cl**

| conformer | shape | energy above the lowest (kJ/mol) |
| --- | --- | --- |
| 1 | O1-S2-N4-C5 -31°; S2-N4-C5-N6 -149°; O1-S2-C10-S11 38°; C13-C14-C15-O16 57°; C14-C15-O16-H33 -173°; hydrogen bond N4-H···O16 1.93 Å | 0.00 |
| 2 | O1-S2-N4-C5 -171°; S2-N4-C5-N6 -154°; O1-S2-C10-S11 -64°; C13-C14-C15-O16 179°; C14-C15-O16-H33 -98°; hydrogen bond O16-H···O3 2.10 Å | 4.85 |
| 3 | O1-S2-N4-C5 24°; S2-N4-C5-N6 167°; O1-S2-C10-S11 -64°; C13-C14-C15-O16 177°; C14-C15-O16-H33 -87°; hydrogen bond O16-H···O3 2.01 Å | 14.05 |
| 4 | O1-S2-N4-C5 177°; S2-N4-C5-N6 -7°; O1-S2-C10-S11 -59°; C13-C14-C15-O16 53°; C14-C15-O16-H33 -174° | 24.77 |
| 5 | O1-S2-N4-C5 -169°; S2-N4-C5-N6 -156°; O1-S2-C10-S11 -64°; C13-C14-C15-O16 -78°; C14-C15-O16-H33 -74°; hydrogen bond N22-H···O1 2.24 Å | 28.87 |

**O=S(=O)(Nc1nnns1)c1ccc2ccccc2c1**

| conformer | shape | energy above the lowest (kJ/mol) |
| --- | --- | --- |
| 1 | O1-S2-N4-C5 -45°; S2-N4-C5-N6 -155°; O1-S2-C10-C11 -170° | 0.00 |
| 2 | O1-S2-N4-C5 37°; S2-N4-C5-N6 155°; O1-S2-C10-C11 -29° | 1.62 |
| 3 | O1-S2-N4-C5 -52°; S2-N4-C5-N6 -2°; O1-S2-C10-C11 -162° | 14.84 |
| 4 | O1-S2-N4-C5 171°; S2-N4-C5-N6 15°; O1-S2-C10-C11 -163° | 17.06 |

**O=S(=O)(Nc1nnon1)[C@H]1CCC[C@H]2CCC[C@H]21**

| conformer | shape | energy above the lowest (kJ/mol) |
| --- | --- | --- |
| 1 | O1-S2-N4-C5 -26°; S2-N4-C5-N6 -49°; O1-S2-C10-C11 -180°; S2 on C10 equatorial; C15 on C14 equatorial; C17 on C18 axial | 0.00 |
| 2 | O1-S2-N4-C5 -33°; S2-N4-C5-N6 147°; O1-S2-C10-C11 -179°; S2 on C10 equatorial; C15 on C14 equatorial; C17 on C18 axial | 0.56 |
| 3 | O1-S2-N4-C5 169°; S2-N4-C5-N6 -151°; O1-S2-C10-C11 -65°; S2 on C10 equatorial; C15 on C14 equatorial; C17 on C18 axial | 3.28 |
| 4 | O1-S2-N4-C5 143°; S2-N4-C5-N6 -141°; O1-S2-C10-C11 176°; S2 on C10 equatorial; C15 on C14 equatorial; C17 on C18 axial | 5.09 |

**O=S(=O)(Nc1nnon1)[C@H]1CCC[C@H]2NCOC[C@@H]21**

| conformer | shape | energy above the lowest (kJ/mol) |
| --- | --- | --- |
| 1 | O1-S2-N4-C5 -121°; S2-N4-C5-N6 137°; O1-S2-C10-C11 50°; S2 on C10 equatorial; N15 on C14 equatorial; C18 on C19 equatorial; C13 on C14 equatorial; C10 on C19 equatorial | 0.00 |
| 2 | O1-S2-N4-C5 36°; S2-N4-C5-N6 -150°; O1-S2-C10-C11 45°; S2 on C10 equatorial; N15 on C14 equatorial; C18 on C19 equatorial; C13 on C14 equatorial; C10 on C19 equatorial | 1.44 |
| 3 | O1-S2-N4-C5 14°; S2-N4-C5-N6 -141°; O1-S2-C10-C11 -65°; S2 on C10 equatorial; N15 on C14 equatorial; C18 on C19 equatorial; C13 on C14 equatorial; C10 on C19 equatorial | 2.52 |
| 4 | O1-S2-N4-C5 16°; S2-N4-C5-N6 -142°; O1-S2-C10-C11 -179°; S2 on C10 equatorial; N15 on C14 equatorial; C18 on C19 equatorial; C13 on C14 equatorial; C10 on C19 equatorial | 3.10 |
| 5 | O1-S2-N4-C5 15°; S2-N4-C5-N6 -139°; O1-S2-C10-C11 -178° | 12.60 |